**Effects of one substituent (calculated, isolated molecules, 298.15 K, machine-learned potential, ±0.6 kcal/mol)**

**Deprotonation enthalpy**

{"substituent": "cyano", "molecule": "N#CCC(C(=O)O)C(=O)O", "product": "N#CC[C-](C(=O)O)C(=O)O", "deprotonation_enthalpy_kcal_per_mol": 320.4}
{"substituent": "cyanomethyl", "molecule": "N#CCCC(C(=O)O)C(=O)O", "product": "N#CCC[C-](C(=O)O)C(=O)O", "deprotonation_enthalpy_kcal_per_mol": 321.3}
{"substituent": "fluoro", "molecule": "O=C(O)C(CF)C(=O)O", "product": "O=C(O)[C-](CF)C(=O)O", "deprotonation_enthalpy_kcal_per_mol": 324.0}
{"substituent": "hydroxy", "molecule": "O=C(O)C(CO)C(=O)O", "product": "O=C(O)[C-](CO)C(=O)O", "deprotonation_enthalpy_kcal_per_mol": 326.7}
{"substituent": "phenyl", "molecule": "O=C(O)C(Cc1ccccc1)C(=O)O", "product": "O=C(O)[C-](Cc1ccccc1)C(=O)O", "deprotonation_enthalpy_kcal_per_mol": 328.8}
{"substituent": "tert-butyl", "molecule": "CC(C)(C)CC(C(=O)O)C(=O)O", "product": "CC(C)(C)C[C-](C(=O)O)C(=O)O", "deprotonation_enthalpy_kcal_per_mol": 329.1}
{"substituent": "trimethylsilyl", "molecule": "C[Si](C)(C)CC(C(=O)O)C(=O)O", "product": "C[Si](C)(C)C[C-](C(=O)O)C(=O)O", "deprotonation_enthalpy_kcal_per_mol": 329.2}
{"substituent": "vinyl", "molecule": "C=CCC(C(=O)O)C(=O)O", "product": "C=CC[C-](C(=O)O)C(=O)O", "deprotonation_enthalpy_kcal_per_mol": 330.4}
{"substituent": "H", "molecule": "CC(C(=O)O)C(=O)O", "product": "C[C-](C(=O)O)C(=O)O", "deprotonation_enthalpy_kcal_per_mol": 332.9}

**Hydration of the carbonyl group with O**

{"substituent": "trifluoromethoxy", "molecule": "N#CCC(C=O)COC(F)(F)F", "product": "N#CCC(COC(F)(F)F)C(O)O", "reaction_enthalpy_kcal_per_mol": -8.9}
{"substituent": "4-(trifluoromethyl)phenyl", "molecule": "N#CCC(C=O)Cc1ccc(C(F)(F)F)cc1", "product": "N#CCC(Cc1ccc(C(F)(F)F)cc1)C(O)O", "reaction_enthalpy_kcal_per_mol": -8.5}
{"substituent": "H", "molecule": "CC(C=O)CC#N", "product": "CC(CC#N)C(O)O", "reaction_enthalpy_kcal_per_mol": -8.1}
{"substituent": "phenyl", "molecule": "N#CCC(C=O)Cc1ccccc1", "product": "N#CCC(Cc1ccccc1)C(O)O", "reaction_enthalpy_kcal_per_mol": -8.0}
{"substituent": "trimethylsilyl", "molecule": "C[Si](C)(C)CC(C=O)CC#N", "product": "C[Si](C)(C)CC(CC#N)C(O)O", "reaction_enthalpy_kcal_per_mol": -7.7}
{"substituent": "cyclopropyl", "molecule": "N#CCC(C=O)CC1CC1", "product": "N#CCC(CC1CC1)C(O)O", "reaction_enthalpy_kcal_per_mol": -6.9}
{"substituent": "dihydroxyboryl", "molecule": "N#CCC(C=O)CB(O)O", "product": "N#CCC(CB(O)O)C(O)O", "reaction_enthalpy_kcal_per_mol": -6.7}